Calculated bond lengths and angles of CSc1cnccc1Cl (gas phase, atoms numbered as in the SMILES, hydrogens last)

bond	length (Å)
C1-S2	1.807
S2-C3	1.762
C3:C4	1.399
C4:N5	1.331
N5:C6	1.335
C6:C7	1.388
C7:C8	1.387
C8-Cl9	1.722
C8:C3	1.396

angle	value (degrees)
C1-S2-C3	100.4
S2-C3-C4	119.2
S2-C3-C8	124.1
C4-C3-C8	116.6
C3-C4-N5	124.8
C4-N5-C6	116.9
N5-C6-C7	123.8
C6-C7-C8	118.3
C7-C8-Cl9	119.0
C7-C8-C3	119.6
Cl9-C8-C3	121.4